Geometry, computed (gas phase, Å, at the energy minimum):

25
C8H15NO
H -0.413 2.314 -1.075
H -1.485 1.652 1.030
H -0.993 -0.601 -1.555
H 0.656 2.939 1.111
H -0.917 -3.951 2.399
N 0.744 0.520 -1.287
H 0.282 -0.898 0.913
C -1.602 -0.838 1.873
H 1.469 1.853 -2.780
C -0.656 -2.977 1.998
C 1.828 1.103 -2.058
H 0.270 -2.624 2.456
H 2.347 0.320 -2.608
C -0.585 1.106 0.778
H -0.662 0.530 -2.885
C -0.203 -0.157 -2.157
H 2.534 1.586 -1.385
C 0.699 1.907 0.798
H 1.592 1.367 1.078
C -0.579 -0.310 1.194
H 0.307 -0.946 -2.708
H -0.514 -3.048 0.918
C 0.082 1.522 -0.509
O -1.732 -2.117 2.310
H -2.468 -0.253 2.150

Structure: CO/C=C/[C@H]1C[C@H]1N(C)C